# Tautomeric equilibria (computed, gas phase, 298.15 K, machine-learned potential, ±0.017 eV)

| tautomer A | tautomer B | ΔH (A to B) (eV) | ΔG (A to B) (eV) | B at equilibrium (%) |
| --- | --- | --- | --- | --- |
| COC(=O)CSCO | COC(O)=CSCO | 0.979 | 0.980 | <1 |
| COC(=O)CSCSC | COC(O)=CSCSC | 0.949 | 0.941 | <1 |
| COCSCC(=O)O | COCSC=C(O)O | 0.753 | 0.761 | <1 |
| COCSCOC(C)=O | C=C(O)OCSCOC | 1.141 | 1.170 | <1 |